# Conformers, calculated (isolated molecules, atoms numbered as in the SMILES, hydrogens last, ±0.1 kcal/mol)

## O=N[C@@H](Cc1ccncc1)B(O)O

conformer: shape, relative energy (kcal/mol)
1: O1-N2-C3-C4 -174°; N2-C3-C4-C5 68°; C3-C4-C5-C6 98°; N2-C3-B11-O12 -159°; C3-B11-O12-H21 -177°; hydrogen bond O13-H···O1 1.98 Å, 0.00
2: O1-N2-C3-C4 118°; N2-C3-C4-C5 -69°; C3-C4-C5-C6 91°; N2-C3-B11-O12 166°; C3-B11-O12-H21 178°, 0.51
3: O1-N2-C3-C4 117°; N2-C3-C4-C5 175°; C3-C4-C5-C6 78°; N2-C3-B11-O12 -34°; C3-B11-O12-H21 6°, 1.41

## O=N[C@@H](Cc1ccncc1)C(F)F

1: O1-N2-C3-C4 108°; N2-C3-C4-C5 -72°; C3-C4-C5-C6 95°; N2-C3-C11-F12 -178°, 0.00
2: O1-N2-C3-C4 -114°; N2-C3-C4-C5 70°; C3-C4-C5-C6 -84°; N2-C3-C11-F12 -176°, 0.27
3: O1-N2-C3-C4 96°; N2-C3-C4-C5 65°; C3-C4-C5-C6 96°; N2-C3-C11-F12 -177°, 0.41
4: O1-N2-C3-C4 96°; N2-C3-C4-C5 178°; C3-C4-C5-C6 79°; N2-C3-C11-F12 55°, 0.70
5: O1-N2-C3-C4 3°; N2-C3-C4-C5 -176°; C3-C4-C5-C6 75°; N2-C3-C11-F12 57°, 0.94

## O=N[C@@H](Cc1ccncc1)C1CCC1

1: O1-N2-C3-C4 135°; N2-C3-C4-C5 -70°; C3-C4-C5-C6 87°; N2-C3-C11-C12 174°, 0.00
2: O1-N2-C3-C4 125°; N2-C3-C4-C5 178°; C3-C4-C5-C6 -110°; N2-C3-C11-C12 59°, 0.33
3: O1-N2-C3-C4 -125°; N2-C3-C4-C5 73°; C3-C4-C5-C6 101°; N2-C3-C11-C12 173°, 0.57
4: O1-N2-C3-C4 134°; N2-C3-C4-C5 -72°; C3-C4-C5-C6 88°; N2-C3-C11-C12 168°, 0.84
5: O1-N2-C3-C4 121°; N2-C3-C4-C5 -65°; C3-C4-C5-C6 -78°; N2-C3-C11-C12 -54°, 1.27

## O=N[C@@H](Cl)CCCO

1: O1-N2-C3-Cl4 128°; N2-C3-C5-C6 180°; C3-C5-C6-C7 -178°; C5-C6-C7-O8 61°; C6-C7-O8-H16 -180°, 0.00
2: O1-N2-C3-Cl4 135°; N2-C3-C5-C6 -173°; C3-C5-C6-C7 -65°; C5-C6-C7-O8 65°; C6-C7-O8-H16 60°, 0.29
3: O1-N2-C3-Cl4 130°; N2-C3-C5-C6 180°; C3-C5-C6-C7 -177°; C5-C6-C7-O8 60°; C6-C7-O8-H16 72°, 0.51
4: O1-N2-C3-Cl4 139°; N2-C3-C5-C6 65°; C3-C5-C6-C7 70°; C5-C6-C7-O8 -63°; C6-C7-O8-H16 -56°, 0.56
5: O1-N2-C3-Cl4 130°; N2-C3-C5-C6 179°; C3-C5-C6-C7 180°; C5-C6-C7-O8 -60°; C6-C7-O8-H16 -68°, 0.64

16
O=N[C@@H](Cl)CCCO conformer 1, 0.00 kcal/mol
O -0.606 -1.097 3.480
N 0.304 -0.539 2.924
C -0.177 0.372 1.834
Cl 0.585 1.940 2.165
C 0.259 -0.213 0.511
C -0.176 0.630 -0.679
C 0.229 -0.001 -1.991
O -0.416 -1.265 -2.083
H -1.255 0.491 1.920
H 1.344 -0.330 0.524
H -0.181 -1.209 0.432
H 0.268 1.624 -0.614
H -1.261 0.753 -0.668
H -0.071 0.645 -2.819
H 1.316 -0.122 -2.027
H -0.162 -1.680 -2.908

16
O=N[C@@H](Cl)CCCO conformer 2, 0.29 kcal/mol
O -0.876 -1.704 -2.829
N -0.839 -0.516 -2.636
C -0.001 -0.174 -1.439
Cl 1.024 1.183 -1.946
C -0.960 0.216 -0.330
C -0.310 0.755 0.938
C 0.556 -0.242 1.687
O 1.701 -0.658 0.956
H 0.643 -1.010 -1.186
H -1.650 0.958 -0.736
H -1.544 -0.678 -0.094
H -1.105 1.082 1.612
H 0.279 1.644 0.700
H 0.851 0.182 2.650
H -0.006 -1.154 1.887
H 2.235 0.117 0.765

16
O=N[C@@H](Cl)CCCO conformer 3, 0.51 kcal/mol
O -0.441 -3.125 -1.834
N -0.403 -2.871 -0.658
C -0.982 -1.520 -0.358
Cl -2.142 -1.784 0.956
C 0.154 -0.609 0.048
C -0.305 0.803 0.379
C 0.867 1.712 0.704
O 1.782 1.832 -0.375
H -1.528 -1.167 -1.231
H 0.667 -1.052 0.902
H 0.862 -0.577 -0.783
H -0.863 1.220 -0.465
H -0.987 0.785 1.231
H 1.442 1.296 1.530
H 0.503 2.694 1.014
H 1.372 2.363 -1.060

16
O=N[C@@H](Cl)CCCO conformer 4, 0.56 kcal/mol
O -1.212 -0.528 -2.145
N -0.061 -0.889 -2.096
C 0.327 -1.350 -0.727
Cl 1.319 -2.796 -0.970
C 1.142 -0.242 -0.078
C 0.367 1.049 0.186
C -0.682 0.958 1.281
O -1.724 0.035 0.999
H -0.559 -1.618 -0.163
H 1.537 -0.639 0.858
H 1.995 -0.039 -0.728
H -0.097 1.413 -0.734
H 1.087 1.815 0.482
H -0.227 0.606 2.206
H -1.093 1.953 1.471
H -2.121 0.272 0.158

## O=N[C@@H](Cl)CS

1: O1-N2-C3-Cl4 2°; N2-C3-C5-S6 -62°; C3-C5-S6-H10 -65°, 0.00
2: O1-N2-C3-Cl4 109°; N2-C3-C5-S6 67°; C3-C5-S6-H10 -72°, 0.34
3: O1-N2-C3-Cl4 124°; N2-C3-C5-S6 174°; C3-C5-S6-H10 64°, 0.85
4: O1-N2-C3-Cl4 -112°; N2-C3-C5-S6 72°; C3-C5-S6-H10 -75°, 0.92
5: O1-N2-C3-Cl4 -125°; N2-C3-C5-S6 170°; C3-C5-S6-H10 64°, 1.43

10
O=N[C@@H](Cl)CS conformer 1, 0.00 kcal/mol
O -1.118 2.082 0.761
N -0.866 1.453 -0.223
C 0.405 0.657 -0.185
Cl 1.265 0.745 1.350
C 0.072 -0.767 -0.594
S -1.080 -1.608 0.516
H 1.033 1.125 -0.944
H 0.989 -1.339 -0.701
H -0.429 -0.732 -1.561
H -0.271 -1.616 1.581

10
O=N[C@@H](Cl)CS conformer 2, 0.34 kcal/mol
O -1.495 1.114 1.532
N -0.756 1.201 0.589
C -0.737 -0.047 -0.249
Cl -1.590 0.408 -1.737
C 0.697 -0.405 -0.552
S 1.595 -0.915 0.936
H -1.293 -0.834 0.254
H 1.194 0.434 -1.033
H 0.722 -1.255 -1.231
H 1.662 0.300 1.492

10
O=N[C@@H](Cl)CS conformer 3, 0.85 kcal/mol
O 0.660 -2.444 -0.936
N 0.922 -1.274 -1.032
C 0.433 -0.489 0.153
Cl 1.861 0.340 0.785
C -0.609 0.489 -0.347
S -1.423 1.407 0.976
H 0.053 -1.166 0.914
H -1.402 -0.076 -0.837
H -0.166 1.162 -1.076
H -0.329 2.050 1.400

10
O=N[C@@H](Cl)CS conformer 4, 0.92 kcal/mol
O 1.314 0.686 1.306
N 1.638 -0.148 0.504
C 0.467 -0.716 -0.273
Cl 0.392 -2.395 0.305
C -0.851 -0.013 -0.077
S -0.899 1.606 -0.885
H 0.784 -0.737 -1.312
H -1.084 0.078 0.980
H -1.632 -0.604 -0.551
H -0.128 2.243 0.002

## O=N[C@@H](F)CS

1: O1-N2-C3-F4 -4°; N2-C3-C5-S6 173°; C3-C5-S6-H10 60°, 0.00
2: O1-N2-C3-F4 167°; N2-C3-C5-S6 179°; C3-C5-S6-H10 62°, 0.14
3: O1-N2-C3-F4 2°; N2-C3-C5-S6 -63°; C3-C5-S6-H10 -60°, 0.28
4: O1-N2-C3-F4 4°; N2-C3-C5-S6 69°; C3-C5-S6-H10 -63°, 0.41
5: O1-N2-C3-F4 1°; N2-C3-C5-S6 -63°; C3-C5-S6-H10 76°, 1.10

10
O=N[C@@H](F)CS conformer 1, 0.00 kcal/mol
O -1.170 -1.466 -1.843
N -0.159 -0.841 -1.668
C -0.274 0.207 -0.611
F -1.540 0.296 -0.124
C 0.694 -0.163 0.488
S 0.833 1.115 1.756
H -0.007 1.148 -1.095
H 1.688 -0.281 0.061
H 0.393 -1.113 0.926
H -0.457 1.100 2.109

10
O=N[C@@H](F)CS conformer 2, 0.14 kcal/mol
O 0.289 1.421 -2.040
N 0.100 1.687 -0.879
C 0.496 0.551 0.009
F 0.515 1.053 1.278
C -0.532 -0.548 -0.107
S -0.122 -1.985 0.907
H 1.498 0.224 -0.264
H -0.553 -0.896 -1.138
H -1.515 -0.159 0.153
H -0.176 -1.349 2.082

10
O=N[C@@H](F)CS conformer 3, 0.28 kcal/mol
O -2.324 -0.733 0.010
N -1.260 -1.027 0.482
C -0.098 -0.684 -0.387
F -0.479 -0.067 -1.538
C 0.861 0.182 0.397
S 0.150 1.770 0.890
H 0.354 -1.647 -0.637
H 1.123 -0.331 1.320
H 1.767 0.331 -0.185
H -0.094 2.205 -0.351

10
O=N[C@@H](F)CS conformer 4, 0.41 kcal/mol
O 0.202 -1.359 -2.071
N 0.544 -0.461 -1.349
C -0.567 0.103 -0.528
F -1.726 -0.581 -0.721
C -0.154 0.031 0.928
S 1.186 1.170 1.340
H -0.687 1.135 -0.863
H 0.104 -0.993 1.190
H -1.003 0.335 1.536
H 2.102 0.619 0.537